## Computed isomers (isolated molecules, 298.15 K)

### C8H13NO4 (±0.01 eV)

isomer: enthalpy above the lowest of these (eV)
- CC(=O)[C@H]1CCC[C@H](O[N+](=O)[O-])C1: 0.000
- CC(=O)[C@H]1CCC[C@@H](O[N+](=O)[O-])C1: 0.012

### C12H19N3O2 (±0.012 eV)

- Cn1cc(O[C@]2(C)NC[C@@H]3CC[C@]3(C)O2)cn1: 0.000
- Cn1cc(O[C@]2(C)NC[C@H]3CC[C@@]3(C)O2)cn1: 0.072
- Cn1cc(O[C@]2(C)NC[C@@H]3CC[C@@]3(C)O2)cn1: 0.729

### C6H6F2O (±0.008 eV)

- C=C/C=C(/CF)C(=O)F: 0.000
- C=C/C=C(\CF)C(=O)F: 0.005

### C3H5FSi (±0.011 eV)

- FCC#C[SiH3]: 0.000
- FC=C=C[SiH3]: 0.287
- F[C@H]1C=C1[SiH3]: 0.580

### C10H13FO2 (±0.02 eV)

- CCC(O)(O)Cc1ccc(F)cc1: 0.000
- COc1ccc(C[C@H](O)CF)cc1: 0.913

### C4H7NO4S (±0.009 eV)

- CS(=O)(=O)[N@]1C[C@H]1C(=O)O: 0.000
- CS(=O)(=O)[N@]1C[C@@H]1C(=O)O: 0.135

### C8H11F3O (±0.01 eV)

- OCC/C=C(\C1CC1)C(F)(F)F: 0.000
- OCC/C=C(/C1CC1)C(F)(F)F: 0.075

### C8H15NO2 (±0.009 eV)

- CN[C@H]1COC[C@H](C(C)=O)C1: 0.000
- CN[C@H]1COC[C@@H](C(C)=O)C1: 0.013